# Geometry (calculated, gas phase, Å, at the energy minimum)

32
C13H15NO3
C 0.7848 0.8990 -1.1136
H -0.8832 -4.9178 0.7595
C 0.7339 2.2647 -1.3667
O -0.1690 -3.7040 2.9554
H 0.8227 -4.5935 0.4710
H 1.0769 1.8930 1.2184
H -3.2088 2.8790 0.3175
C 1.1370 2.7318 -2.6165
H -4.1176 1.2866 0.6382
C 1.6041 0.4908 -3.3363
O 0.4202 0.3214 0.0826
C 1.5698 1.8570 -3.6026
C -0.1539 -4.1293 0.6010
H 0.3612 2.9526 -0.6247
O -0.8981 1.9576 1.0965
C -2.0776 1.2624 1.0424
C 0.1662 -0.9851 2.5920
H -0.4015 -3.5727 -0.3006
H -2.0325 0.2322 1.3708
H 0.3580 0.9249 3.3614
H 1.9400 -0.2030 -4.0939
C -0.1076 -3.2572 1.8289
N 0.0329 -1.9133 1.5729
C -3.1978 1.8480 0.6367
H 0.0881 -1.5810 0.6257
C 0.2778 0.3419 2.4555
H 0.1671 -1.4377 3.5726
H 1.2521 -1.0460 -1.8692
C 0.2675 1.1617 1.2039
C 1.2164 0.0107 -2.0949
H 1.8740 2.2319 -4.5687
H 1.0969 3.7934 -2.8152

Structure: C=CO[C@@H](/C=C\NC(C)=O)Oc1ccccc1